**Bond lengths and angles, calculated (gas phase, atoms numbered as in the SMILES, hydrogens last)**

C=CCN[C@@H](NO)[C@](c1ncc[nH]1)(c1cnsc1C(N)=O)[N+](=O)[O-]

bond	length (Å)
C1=C2	1.331
C2-C3	1.499
C3-N4	1.450
N4-C5	1.434
C5-N6	1.469
N6-O7	1.434
C5-C8	1.560
C8-C9	1.499
C9:N10	1.318
N10:C11	1.374
C11:C12	1.368
C12:N13	1.367
C8-C14	1.512
C14:C15	1.425
C15:N16	1.314
N16:S17	1.640
S17:C18	1.709
C18-C19	1.486
C19-N20	1.349
C19=O21	1.223
C8-N22	1.544
N22=O23	1.230
N22-O24	1.207
N13:C9	1.352
C18:C14	1.373
C1-H25	1.081
C1-H26	1.080
C2-H27	1.084
C3-H28	1.099
C3-H29	1.094
N4-H30	1.012
C5-H31	1.093
N6-H32	1.012
O7-H33	0.974
C11-H34	1.075
C12-H35	1.074
N13-H36	1.017
C15-H37	1.079
N20-H38	1.005
N20-H39	1.004

angle	value (degrees)
C1-C2-C3	125.2
C2-C3-N4	112.1
C3-N4-C5	114.4
N4-C5-N6	115.7
N4-C5-C8	110.0
N6-C5-C8	108.6
C5-N6-O7	109.6
C5-C8-C9	111.4
C5-C8-C14	110.8
C5-C8-N22	105.7
C9-C8-C14	111.1
C9-C8-N22	108.0
C14-C8-N22	109.6
C8-C9-N10	126.4

C1CCC[C@H]2NCS[C@H]2CC1

bond	length (Å)
C1-C2	1.535
C2-C3	1.528
C3-C4	1.524
C4-C5	1.520
C5-N6	1.462
N6-C7	1.438
C7-S8	1.847
S8-C9	1.829
C9-C10	1.535
C10-C11	1.530
C11-C1	1.528
C9-C5	1.554
C1-H12	1.094
C1-H13	1.091
C2-H14	1.091
C2-H15	1.091
C3-H16	1.093
C3-H17	1.093
C4-H18	1.091
C4-H19	1.093
C5-H20	1.095
N6-H21	1.015
C7-H22	1.088
C7-H23	1.086
C9-H24	1.089
C10-H25	1.095
C10-H26	1.090
C11-H27	1.092
C11-H28	1.095

angle	value (degrees)
C2-C1-C11	115.1
C1-C2-C3	114.3
C2-C3-C4	116.5
C3-C4-C5	116.0
C4-C5-N6	109.2
C4-C5-C9	116.7
N6-C5-C9	108.1
C5-N6-C7	107.3
N6-C7-S8	107.6
C7-S8-C9	92.6
S8-C9-C10	111.1
S8-C9-C5	103.9
C10-C9-C5	115.8
C9-C10-C11	115.7

C1CC[C@@H]2[C@@H](C1)CO[C@@H]1CCCS[C@@H]21

bond	length (Å)
C1-C2	1.525
C2-C3	1.525
C3-C4	1.525
C4-C5	1.529
C5-C6	1.524
C5-C7	1.516
C7-O8	1.416
O8-C9	1.419
C9-C10	1.526
C10-C11	1.529
C11-C12	1.518
C12-S13	1.818
S13-C14	1.827
C6-C1	1.525
C14-C9	1.526
C14-C4	1.528
C1-H15	1.091
C1-H16	1.094
C2-H17	1.091
C2-H18	1.094
C3-H19	1.095
C3-H20	1.091
C4-H21	1.099
C5-H22	1.097
C6-H23	1.095
C6-H24	1.092
C7-H25	1.089
C7-H26	1.099
C9-H27	1.100
C10-H28	1.090
C10-H29	1.091
C11-H30	1.091
C11-H31	1.091
C12-H32	1.091
C12-H33	1.088
C14-H34	1.094

angle	value (degrees)
C2-C1-C6	111.2
C1-C2-C3	111.4
C2-C3-C4	111.0
C3-C4-C5	110.6
C3-C4-C14	113.2
C5-C4-C14	110.0
C4-C5-C6	110.6
C4-C5-C7	109.3
C6-C5-C7	112.1
C5-C6-C1	111.1
C5-C7-O8	111.2
C7-O8-C9	112.5
O8-C9-C10	105.7
O8-C9-C14	111.3

C1CC[C@@H]2[C@H](C1)CO[C@@H]1CCCS[C@H]21

bond	length (Å)
C1-C2	1.523
C2-C3	1.525
C3-C4	1.529
C4-C5	1.537
C5-C6	1.528
C5-C7	1.520
C7-O8	1.419
O8-C9	1.424
C9-C10	1.525
C10-C11	1.524
C11-C12	1.519
C12-S13	1.809
S13-C14	1.816
C6-C1	1.525
C14-C9	1.535
C14-C4	1.538
C1-H15	1.091
C1-H16	1.094
C2-H17	1.091
C2-H18	1.094
C3-H19	1.091
C3-H20	1.091
C4-H21	1.096
C5-H22	1.095
C6-H23	1.094
C6-H24	1.093
C7-H25	1.089
C7-H26	1.095
C9-H27	1.092
C10-H28	1.091
C10-H29	1.090
C11-H30	1.092
C11-H31	1.092
C12-H32	1.090
C12-H33	1.090
C14-H34	1.093

angle	value (degrees)
C2-C1-C6	110.3
C1-C2-C3	110.6
C2-C3-C4	111.0
C3-C4-C5	112.2
C3-C4-C14	116.5
C5-C4-C14	107.8
C4-C5-C6	112.1
C4-C5-C7	109.8
C6-C5-C7	112.9
C5-C6-C1	113.2
C5-C7-O8	111.0
C7-O8-C9	114.2
O8-C9-C10	111.4
O8-C9-C14	110.5